Isomers, calculated (gas phase, 298.15 K)

**C8H11FO3 (±0.5 kcal/mol)**

isomer: relative enthalpy (kcal/mol)
- C=C[C@@H](OC/C=C/F)OC(C)=O: 36.8
- COC(=O)[C@@]1(F)C[C@@H]2CC[C@@H]2O1: 21.3
- C=C[C@@H](CF)OC(=O)CC(C)=O: 18.0
- COC(=O)[C@@H]1C[C@H](C=O)C[C@H]1F: 4.6
- COC(=O)[C@@H]1CCC(=O)[C@@H](F)C1: 0.0

**C9H13N3O3S (±0.7 kcal/mol)**

- CO[C@@H]1CCC[C@H]1S(=O)(=O)c1ncncn1: 37.8
- NCc1cccc(S(=O)(=O)NCC(N)=O)c1: 0.0

**C11H9NO2S2 (±0.7 kcal/mol)**

- CSc1ccc(-c2ccc([N+](=O)[O-])cc2)s1: 21.3
- O=C(Cc1cccs1)O/N=C/c1cccs1: 0.0

**C9H15BrO (±0.2 kcal/mol)**

- C=C[C@@H](COC)C[C@H](Br)C=C: 0.5
- C=C[C@@H](COC)C[C@@H](Br)C=C: 0.0

**C10H22OSi (±0.2 kcal/mol)**

- CO[C@@H]1CCC[C@@H]([Si](C)(C)C)C1: 0.2
- CO[C@@H]1CCC[C@H]([Si](C)(C)C)C1: 0.0

**C9H8FNO3 (±0.2 kcal/mol)**

- O=C(Cc1ccc(F)cc1)O/N=C/O: 2.9
- O=C(Cc1ccc(F)cc1)O/N=C\O: 0.0

**C13H18O2 (±0.2 kcal/mol)**

- O[C@H](CC1CCC1)[C@@H](O)c1ccccc1: 1.5
- O[C@@H](CC1CCC1)[C@@H](O)c1ccccc1: 0.0

**C17H24N2O (±0.3 kcal/mol)**

- CN(c1ccccc1)[C@@H]1C[C@@H]1[C@H](O)[C@@H]1CN[C@H]2CC[C@H]12: 25.4
- CN(c1ccccc1)[C@@H]1C[C@@H]1[C@@H](O)[C@@H]1CN[C@@H]2CC[C@@H]12: 22.5
- CN(c1ccccc1)[C@@H]1C[C@@H]1[C@@H](O)[C@H]1CN[C@@H]2CC[C@H]12: 0.0